Calculated positions (Å) and forces (kcal/mol/Å, ±0.2), distorted molecules. Atoms in the order of the SMILES, hydrogens last

**NCC(=O)/C=C\[C@H](O)[N+](=O)[O-]**

Energy above the relaxed shape: 28.2 kcal/mol

atom x y z Fx Fy Fz
N1 -2.233 -0.426 2.626 -0.3 0.0 -0.5
C2 -1.517 -1.114 1.582 0.1 -0.4 0.8
C3 -0.485 -0.297 0.829 -1.2 -3.3 -2.2
O4 -0.313 0.880 1.095 1.5 2.2 -1.4
C5 0.243 -1.042 -0.228 -2.8 -15.7 1.5
C6 1.152 -0.604 -1.112 -43.0 -17.7 25.2
C7 1.542 0.790 -1.204 180.4 -30.6 -144.3
O8 1.844 1.592 -0.232 -39.6 23.2 50.6
N9 0.844 1.402 -2.409 -31.0 -3.6 11.1
O10 1.034 0.987 -3.543 6.6 1.8 11.2
O11 0.009 2.212 -2.067 -10.4 18.7 -8.9
H12 -1.584 -0.076 3.317 0.2 0.1 0.2
H13 -2.695 0.389 2.245 -0.1 0.1 0.2
H14 -2.222 -1.507 0.844 0.5 0.1 -0.1
H15 -1.008 -1.990 1.994 -0.1 0.3 -0.1
H16 -0.035 -2.087 -0.302 0.6 -1.0 3.4
H17 1.510 -1.323 -1.838 3.4 8.8 -1.7
H18 2.700 0.694 -1.794 -66.1 -1.0 30.2
H19 1.023 1.536 0.294 1.4 18.1 24.8

**C=C(C)[C@H]1CC[C@@H](C(N)=O)C1**

Energy above the relaxed shape: 13.6 kcal/mol

atom x y z Fx Fy Fz
C1 1.175 -0.965 -3.022 -19.2 53.7 51.1
C2 0.524 -0.956 -1.814 11.8 -31.0 -51.5
C3 0.054 -2.296 -1.253 4.7 26.0 29.7
C4 0.215 0.318 -1.096 23.3 -22.6 8.7
C5 -1.207 0.442 -0.559 0.1 25.0 -40.2
C6 -1.045 1.545 0.451 -39.0 -5.4 29.5
C7 0.192 1.132 1.196 41.6 12.1 60.2
C8 -0.134 0.154 2.349 -22.3 81.4 17.6
N9 -0.445 0.818 3.558 9.7 -119.0 -39.8
O10 -0.257 -1.020 2.212 1.7 -41.2 1.1
C11 1.093 0.443 0.213 1.9 -15.6 -36.9
H12 1.510 -0.014 -3.447 -3.3 -7.3 1.5
H13 1.407 -1.824 -3.557 6.6 -34.7 -15.4
H14 0.264 -2.307 -0.159 -2.1 -5.0 -14.3
H15 0.536 -3.144 -1.720 0.6 0.2 -3.7
H16 -1.028 -2.377 -1.328 -2.2 -3.0 -3.9
H17 0.495 1.123 -1.782 -8.4 3.6 5.2
H18 -1.528 -0.480 -0.120 -3.8 -10.2 9.2
H19 -1.900 0.721 -1.371 2.7 -5.2 8.2
H20 -0.871 2.502 0.004 0.2 11.4 -12.5
H21 -1.947 1.645 1.109 17.9 0.1 -9.3
H22 0.753 1.994 1.673 -19.2 -15.7 -11.3
H23 -0.436 1.748 3.664 1.8 84.9 7.6
H24 -0.805 0.208 4.266 -1.3 4.9 6.2
H25 2.005 0.969 -0.036 2.4 7.6 3.1
H26 1.406 -0.551 0.554 -6.1 4.9 0.0